One bond to hydrogen stretched or pressed: calculated positions (Å) and forces (eV/Å, ±0.009); atoms in the order of the SMILES, hydrogens last

molecule         bond    relaxed length (Å)  length (Å)  force on H, away from its neighbour (eV/Å)  energy above the relaxed shape (eV)
CC/C=C/C=N/F     C5–H15  1.086               1.303       -4.077                                      0.545
CC#C/C=C\C=N\CO  C8–H17  1.095               0.964       6.181                                       0.355

## CC/C=C/C=N/F

atom x y z Fx Fy Fz
C1 1.654 0.056 -1.421 0.040 0.021 -0.001
C2 1.624 0.428 0.052 -0.051 -0.022 -0.011
C3 0.295 0.262 0.719 0.053 0.004 0.010
C4 -0.825 -0.177 0.134 0.065 0.077 0.162
C5 -2.063 -0.300 0.876 -0.201 0.835 3.454
N6 -3.105 -0.725 0.269 0.049 0.120 0.421
F7 -4.170 -0.760 1.194 -0.043 -0.031 -0.092
H8 2.652 0.206 -1.829 -0.014 -0.004 0.002
H9 0.962 0.668 -1.997 -0.007 0.006 -0.004
H10 1.385 -0.989 -1.570 -0.006 -0.019 -0.001
H11 1.940 1.466 0.181 0.011 0.019 0.001
H12 2.356 -0.167 0.602 0.007 -0.003 0.006
H13 0.253 0.524 1.773 -0.017 -0.009 -0.023
H14 -0.854 -0.454 -0.912 -0.033 -0.007 0.027
H15 -2.115 0.014 2.140 0.149 -0.988 -3.953

## CC#C/C=C\C=N\CO

atom x y z Fx Fy Fz
C1 1.183 3.634 0.126 -0.002 -0.003 0.011
C2 0.262 2.595 0.574 -0.027 -0.036 0.026
C3 -0.494 1.726 0.945 0.034 0.049 -0.018
C4 -1.406 0.738 1.411 0.011 -0.029 -0.026
C5 -1.425 -0.541 0.989 -0.025 0.036 0.026
C6 -0.503 -1.070 0.001 -0.017 -0.024 0.006
N7 -0.578 -2.286 -0.380 0.019 0.078 0.104
C8 0.375 -2.717 -1.379 2.962 1.044 4.926
O9 1.020 -3.891 -0.958 0.087 -0.175 0.106
H10 1.210 3.681 -0.961 0.002 0.003 -0.008
H11 0.876 4.607 0.504 0.000 0.004 -0.004
H12 2.191 3.431 0.483 0.001 -0.001 -0.003
H13 -2.126 1.058 2.151 -0.014 0.003 0.016
H14 -2.154 -1.232 1.389 0.002 -0.003 -0.003
H15 0.250 -0.383 -0.397 0.009 0.001 0.003
H16 1.162 -1.981 -1.560 0.056 0.030 0.093
H17 -0.113 -2.865 -2.197 -3.128 -1.000 -5.237
H18 0.337 -4.481 -0.628 0.030 0.024 -0.018